**Geometry, calculated (isolated molecules, Å, at the energy minimum)**

O=C(O)CCOC(=O)OCC(F)(F)F, C6H7F3O5

Rotational constants (GHz): 1.598, 0.257, 0.241

21
O=C(O)CCOC(=O)OCC(F)(F)F
O -3.5528 -2.1913 -0.5822
C -3.3235 -1.0257 -0.3903
O -4.2713 -0.1419 -0.0294
C -1.9773 -0.3755 -0.5197
C -0.9299 -1.3882 -0.9293
O 0.3307 -0.7320 -1.1580
C 1.0139 -0.4470 -0.0593
O 0.6936 -0.6919 1.0715
O 2.1510 0.1604 -0.4428
C 2.9794 0.6130 0.6121
C 2.7866 2.1010 0.7987
F 1.5183 2.4019 1.0776
F 3.1335 2.7879 -0.2891
F 3.5477 2.5242 1.8115
H -5.0977 -0.6374 0.0344
H -2.0476 0.4263 -1.2551
H -1.7202 0.0826 0.4351
H -1.1770 -1.8503 -1.8785
H -0.8088 -2.1579 -0.1729
H 4.0099 0.4332 0.3216
H 2.7414 0.1084 1.5441

O=C(O)CCOC(=O)OCCO, C6H10O6

Rotational constants (GHz): 2.801, 0.303, 0.297

22
O=C(O)CCOC(=O)OCCO
O -0.4542 -4.1773 -1.6206
C -0.9949 -3.6582 -0.6791
O -1.7145 -4.3503 0.2238
C -0.9628 -2.1925 -0.3600
C -0.1424 -1.4367 -1.3835
O -0.2158 -0.0224 -1.1418
C 0.5689 0.4146 -0.1582
O 1.2941 -0.2587 0.5256
O 0.4138 1.7339 -0.0622
C 1.1744 2.3491 0.9935
C 0.8327 3.8144 0.9453
O -0.5342 4.0486 1.2125
H -1.6804 -5.2751 -0.0518
H -0.5470 -2.0648 0.6389
H -1.9875 -1.8208 -0.3354
H -0.5434 -1.5700 -2.3824
H 0.8952 -1.7573 -1.3663
H 0.8852 1.9050 1.9438
H 2.2361 2.1780 0.8228
H 1.3969 4.3342 1.7170
H 1.1206 4.2249 -0.0261
H -1.0407 3.5814 0.5443

O=C(O)CCOC(=O)OCc1ccc(Cl)cc1, C11H11ClO5

Rotational constants (GHz): 0.603, 0.182, 0.149

28
O=C(O)CCOC(=O)OCc1ccc(Cl)cc1
O 2.8312 0.8979 -4.2845
C 1.8428 0.3203 -3.9133
O 1.3002 -0.7091 -4.5905
C 1.0648 0.6395 -2.6707
C 1.7141 1.7686 -1.8991
O 0.8932 2.1429 -0.7812
C 0.9922 1.3379 0.2745
O 1.6988 0.3654 0.3572
O 0.1810 1.8012 1.2227
C 0.1218 0.9879 2.4156
C -0.8257 -0.1624 2.2496
C -0.3595 -1.4273 1.8961
C -1.2434 -2.4859 1.7249
C -2.6020 -2.2680 1.9085
Cl -3.7095 -3.5809 1.6948
C -3.0904 -1.0171 2.2625
C -2.1945 0.0302 2.4317
H 1.8543 -0.8447 -5.3696
H 0.0477 0.9058 -2.9601
H 1.0016 -0.2603 -2.0598
H 2.7026 1.4853 -1.5494
H 1.7901 2.6654 -2.5041
H -0.2296 1.6750 3.1799
H 1.1237 0.6441 2.6587
H 0.6994 -1.5779 1.7412
H -0.8889 -3.4682 1.4505
H -4.1511 -0.8740 2.4052
H -2.5652 1.0085 2.7085

O=C(O)COC(=O)OCC(F)F, C5H6F2O5

Rotational constants (GHz): 1.909, 0.446, 0.414

18
O=C(O)COC(=O)OCC(F)F
O -1.2484 1.1726 -1.6006
C -1.0331 0.2493 -2.3318
O -1.8515 -0.1453 -3.3211
C 0.1939 -0.6334 -2.2931
O 1.0707 -0.2282 -1.2605
C 0.6172 -0.5055 -0.0358
O -0.3600 -1.1555 0.2213
O 1.4513 0.0473 0.8430
C 1.0864 -0.1597 2.2065
C 0.0216 0.8265 2.6229
F 0.5249 2.0828 2.6077
F -0.3288 0.5407 3.9029
H -2.6110 0.4506 -3.3101
H -0.1158 -1.6694 -2.1726
H 0.7455 -0.5233 -3.2220
H 1.9846 0.0196 2.7891
H 0.7197 -1.1711 2.3575
H -0.8674 0.8020 1.9965

O=C(O)COC(=O)OCC1CC1, C7H10O5

Rotational constants (GHz): 1.991, 0.468, 0.421

22
O=C(O)COC(=O)OCC1CC1
O 1.9761 -1.4287 -1.3977
C 2.9221 -1.1841 -0.7063
O 3.9615 -2.0182 -0.5207
C 3.1458 0.0950 0.0675
O 2.0582 0.9809 -0.0873
C 0.9600 0.6018 0.5856
O 0.9034 -0.3312 1.3425
O -0.0141 1.4448 0.2856
C -1.2837 1.1312 0.9017
C -1.9707 -0.0008 0.2126
C -3.4718 0.0391 0.1297
C -2.6424 0.2675 -1.1016
H 3.7768 -2.8117 -1.0382
H 4.0167 0.6050 -0.3348
H 3.3186 -0.1509 1.1132
H -1.1146 0.9192 1.9553
H -1.8578 2.0490 0.7983
H -1.5105 -0.9686 0.3456
H -3.9739 0.8920 0.5628
H -4.0032 -0.8947 0.2229
H -2.5838 1.2739 -1.4890
H -2.6128 -0.5104 -1.8476

O=C(O)COC(=O)OC[C@@H]1CO1, C6H8O6

Rotational constants (GHz): 2.029, 0.460, 0.415

20
O=C(O)COC(=O)OC[C@@H]1CO1
O 1.0460 -0.9317 -2.0976
C 0.8667 0.0539 -2.7532
O 1.6507 0.4406 -3.7741
C -0.2696 1.0352 -2.5755
O -1.0979 0.6576 -1.4954
C -0.5312 0.8499 -0.2969
O 0.5191 1.4015 -0.1049
O -1.3433 0.3460 0.6236
C -0.8518 0.4506 1.9714
C 0.1920 -0.5918 2.2413
C -0.2121 -1.9260 2.6705
O 0.2890 -0.9716 3.6137
H 2.3559 -0.2143 -3.8492
H -0.8971 1.0208 -3.4623
H 0.1419 2.0326 -2.4359
H -0.4599 1.4515 2.1368
H -1.7158 0.2766 2.6053
H 1.1400 -0.4661 1.7341
H 0.4440 -2.7641 2.4810
H -1.2666 -2.1514 2.7672